## Computed bond dissociation enthalpies of c1ccc(CN2CCCCC2)cc1 (gas phase, 298.15 K, machine-learned potential, ±0.6 kcal/mol)

{"bond": "C-N", "radicals_formed": "[CH2]c1ccccc1 + C1CC[N]CC1", "bond_dissociation_enthalpy_kcal_per_mol": 69.7}
{"bond": "C-H", "radicals_formed": "[CH](c1ccccc1)N1CCCCC1 + [H]", "bond_dissociation_enthalpy_kcal_per_mol": 84.3}
{"bond": "C-H", "radicals_formed": "[CH]1CCCCN1Cc1ccccc1 + [H]", "bond_dissociation_enthalpy_kcal_per_mol": 92.7}
{"bond": "C-C", "radicals_formed": "[c]1ccccc1 + [CH2]N1CCCCC1", "bond_dissociation_enthalpy_kcal_per_mol": 95.2}
{"bond": "C-H", "radicals_formed": "[CH]1CCN(Cc2ccccc2)CC1 + [H]", "bond_dissociation_enthalpy_kcal_per_mol": 99.2}
{"bond": "C-H", "radicals_formed": "[CH]1CCCN(Cc2ccccc2)C1 + [H]", "bond_dissociation_enthalpy_kcal_per_mol": 100.3}
{"bond": "C-H", "radicals_formed": "[c]1cccc(CN2CCCCC2)c1 + [H]", "bond_dissociation_enthalpy_kcal_per_mol": 112.3}
{"bond": "C-H", "radicals_formed": "[c]1ccccc1CN1CCCCC1 + [H]", "bond_dissociation_enthalpy_kcal_per_mol": 112.6}
{"bond": "C-H", "radicals_formed": "[c]1ccc(CN2CCCCC2)cc1 + [H]", "bond_dissociation_enthalpy_kcal_per_mol": 112.7}